Computed bond dissociation enthalpy by substituent (isolated molecules, 298.15 K, ±2 kJ/mol)

| substituent | molecule | product | bond dissociation enthalpy (kJ/mol) |
| --- | --- | --- | --- |
| acetamido | CCc1cccc(S(=O)(=O)NCNC(C)=O)c1 | CCc1[c]c(S(=O)(=O)NCNC(C)=O)ccc1 + [H] | 474.1 |
| trifluoromethyl | CCc1cccc(S(=O)(=O)NCC(F)(F)F)c1 | CCc1[c]c(S(=O)(=O)NCC(F)(F)F)ccc1 + [H] | 476.0 |
| aminomethyl | CCc1cccc(S(=O)(=O)NCCN)c1 | CCc1[c]c(S(=O)(=O)NCCN)ccc1 + [H] | 476.3 |
| methoxy | CCc1cccc(S(=O)(=O)NCOC)c1 | CCc1[c]c(S(=O)(=O)NCOC)ccc1 + [H] | 476.6 |
| ethyl | CCCNS(=O)(=O)c1cccc(CC)c1 | CCCNS(=O)(=O)c1[c]c(CC)ccc1 + [H] | 476.9 |
| cyano | CCc1cccc(S(=O)(=O)NCC#N)c1 | CCc1[c]c(S(=O)(=O)NCC#N)ccc1 + [H] | 476.9 |
| H | CCc1cccc(S(=O)(=O)NC)c1 | CCc1[c]c(S(=O)(=O)NC)ccc1 + [H] | 477.2 |
| formyl | CCc1cccc(S(=O)(=O)NCC=O)c1 | CCc1[c]c(S(=O)(=O)NCC=O)ccc1 + [H] | 477.4 |
| acetyl | CCc1cccc(S(=O)(=O)NCC(C)=O)c1 | CCc1[c]c(S(=O)(=O)NCC(C)=O)ccc1 + [H] | 478.1 |
| carboxy | CCc1cccc(S(=O)(=O)NCC(=O)O)c1 | CCc1[c]c(S(=O)(=O)NCC(=O)O)ccc1 + [H] | 478.1 |
| hydroxymethyl | CCc1cccc(S(=O)(=O)NCCO)c1 | CCc1[c]c(S(=O)(=O)NCCO)ccc1 + [H] | 478.2 |
| hydroxy | CCc1cccc(S(=O)(=O)NCO)c1 | CCc1[c]c(S(=O)(=O)NCO)ccc1 + [H] | 478.4 |